## Deprotonation enthalpies, computed (isolated molecules, 298.15 K, from a machine-learned potential, ±2 kJ/mol)

### CSC(CC=O)CCCl

ion formed	atom	deprotonation enthalpy (kJ/mol)
CSC([CH-]C=O)CCCl	C	1462.6

### Fc1nc2ccc(Cl)cc2[nH]1

ion formed	atom	deprotonation enthalpy (kJ/mol)
Fc1nc2ccc(Cl)cc2[n-]1	N	1362.7

### CC(C)CC(=O)CC=[N+]=[N-]

ion formed	atom	deprotonation enthalpy (kJ/mol)
CC(C)CC(=O)[CH-]C=[N+]=[N-]	C	1461.1
CC(C)[CH-]C(=O)CC=[N+]=[N-]	C	1493.9

### COC(=O)C12CCSC1N(P(C)C)CNC2

ion formed	atom	deprotonation enthalpy (kJ/mol)
COC(=O)C12CCSC1N(P(C)C)C[N-]C2	N	1575.8

### COC(=O)c1cccc(NC(=O)CF)c1

ion formed	atom	deprotonation enthalpy (kJ/mol)
COC(=O)c1cccc([N-]C(=O)CF)c1	N	1428.5
COC(=O)c1cccc(NC(=O)[CH-]F)c1	C	1522.2

### C#CCC(OC(C)=O)c1ccc(Cl)cc1

ion formed	atom	deprotonation enthalpy (kJ/mol)
C#CCC(OC([CH2-])=O)c1ccc(Cl)cc1	C	1513.6
[C-]#CCC(OC(C)=O)c1ccc(Cl)cc1	C	1551.0